**Calculated conformers (isolated molecules, atoms numbered as in the SMILES, hydrogens last, machine-learned potential, ±0.4 kJ/mol)**

**NS(=O)(=O)c1cccc2c1CCC2**

| conformer | shape | ΔE (kJ/mol) |
| --- | --- | --- |
| 1 | H14-N1-S2-O3 -143°; N1-S2-C5-C6 -120° | 0.00 |
| 2 | H14-N1-S2-O3 -179°; N1-S2-C5-C6 114° | 1.95 |
| 3 | H14-N1-S2-O3 50°; N1-S2-C5-C6 105° | 2.20 |
| 4 | H14-N1-S2-O3 133°; N1-S2-C5-C6 -8° | 4.43 |

**NS(=O)(=O)c1cccc2c1CCCC2**

| conformer | shape | ΔE (kJ/mol) |
| --- | --- | --- |
| 1 | H15-N1-S2-O3 14°; N1-S2-C5-C6 114° | 0.00 |
| 2 | H15-N1-S2-O3 138°; N1-S2-C5-C6 121° | 0.21 |
| 3 | H15-N1-S2-O3 5°; N1-S2-C5-C6 -5° | 3.43 |
| 4 | H15-N1-S2-O3 13°; N1-S2-C5-C6 118° | 8.95 |
| 5 | H15-N1-S2-O3 0°; N1-S2-C5-C6 1° | 12.38 |

**NS(=O)(=O)c1cccc2c1COCC2**

| conformer | shape | ΔE (kJ/mol) |
| --- | --- | --- |
| 1 | H15-N1-S2-O3 148°; N1-S2-C5-C6 113° | 0.00 |
| 2 | H15-N1-S2-O3 113°; N1-S2-C5-C6 -120° | 1.89 |
| 3 | H15-N1-S2-O3 -48°; N1-S2-C5-C6 104° | 3.06 |
| 4 | H15-N1-S2-O3 7°; N1-S2-C5-C6 -9° | 5.42 |

**NS(=O)(=O)c1cccc2c1SC[C@@H]2/N=C/c1ccccc1**

| conformer | shape | ΔE (kJ/mol) |
| --- | --- | --- |
| 1 | H22-N1-S2-O3 180°; N1-S2-C5-C6 -111°; C12-C13-N14-C15 124°; N14-C15-C16-C17 0° | 0.00 |
| 2 | H22-N1-S2-O3 137°; N1-S2-C5-C6 -108°; C12-C13-N14-C15 124°; N14-C15-C16-C17 179° | 4.47 |
| 3 | H22-N1-S2-O3 8°; N1-S2-C5-C6 132°; C12-C13-N14-C15 124°; N14-C15-C16-C17 179° | 9.50 |

**NS(=O)(=O)c1cccc2c1SC[C@@H]2/N=C\c1ccccc1**

| conformer | shape | ΔE (kJ/mol) |
| --- | --- | --- |
| 1 | H22-N1-S2-O3 -178°; N1-S2-C5-C6 -111°; C12-C13-N14-C15 138°; N14-C15-C16-C17 40° | 0.00 |
| 2 | H22-N1-S2-O3 3°; N1-S2-C5-C6 -107°; C12-C13-N14-C15 138°; N14-C15-C16-C17 -144° | 4.68 |
| 3 | H22-N1-S2-O3 137°; N1-S2-C5-C6 -106°; C12-C13-N14-C15 114°; N14-C15-C16-C17 136° | 9.02 |
| 4 | H22-N1-S2-O3 13°; N1-S2-C5-C6 132°; C12-C13-N14-C15 114°; N14-C15-C16-C17 135° | 14.18 |

**NS(=O)(=O)c1cccc2c3c(cc(Cl)c12)CCC3**

| conformer | shape | ΔE (kJ/mol) |
| --- | --- | --- |
| 1 | H19-N1-S2-O3 -171°; N1-S2-C5-C6 -108° | 0.00 |
| 2 | H19-N1-S2-O3 -20°; N1-S2-C5-C6 110° | 2.05 |
| 3 | H19-N1-S2-O3 -147°; N1-S2-C5-C6 120° | 2.60 |
| 4 | H19-N1-S2-O3 -9°; N1-S2-C5-C6 10° | 10.90 |